Bond strengths, computed (gas phase, 298.15 K, some bonds left out, ±0.02 eV):

CS(=O)(=O)c1ccc(C2CC2)[nH]1

bond	radicals formed	bond dissociation enthalpy (eV)
C-S	methyl radical ([CH3]) + O=[S](=O)c1ccc(C2CC2)[nH]1	3.115
N-H	CS(=O)(=O)C1=CC=C(C2CC2)[N]1 + hydrogen atom ([H])	3.950
C-S	C[S](=O)=O + [c]1ccc(C2CC2)[nH]1	3.960
C-H	CS(=O)(=O)c1ccc([C]2CC2)[nH]1 + hydrogen atom ([H])	4.186
C-H	[CH2]S(=O)(=O)c1ccc(C2CC2)[nH]1 + hydrogen atom ([H])	4.475
C-H	CS(=O)(=O)c1ccc(C2[CH]C2)[nH]1 + hydrogen atom ([H])	4.712
C-H	CS(=O)(=O)c1c[c]c(C2CC2)[nH]1 + hydrogen atom ([H])	5.179
C-H	CS(=O)(=O)c1[c]cc(C2CC2)[nH]1 + hydrogen atom ([H])	5.217
C-C	CS(=O)(=O)c1cc[c][nH]1 + [CH]1CC1	5.235

Fc1c[nH]c(C2CC2)n1

bond	radicals formed	bond dissociation enthalpy (eV)
N-H	FC1=C[N]C(C2CC2)=N1 + hydrogen atom ([H])	3.756
C-H	Fc1c[nH]c([C]2CC2)n1 + hydrogen atom ([H])	4.301
C-H	Fc1c[nH]c(C2[CH]C2)n1 + hydrogen atom ([H])	4.720
C-H	Fc1[c][nH]c(C2CC2)n1 + hydrogen atom ([H])	5.221
C-C	Fc1c[nH][c]n1 + [CH]1CC1	5.242
C-F	fluorine atom ([F]) + [c]1c[nH]c(C2CC2)n1	5.623

Fc1cccc2ccc(Br)cc12

bond	radicals formed	bond dissociation enthalpy (eV)
C-Br	Fc1cccc2cc[c]cc12 + bromine atom ([Br])	3.562
C-H	Fc1c[c]cc2ccc(Br)cc12 + hydrogen atom ([H])	4.914
C-H	Fc1cccc2[c]cc(Br)cc12 + hydrogen atom ([H])	4.921
C-H	Fc1cc[c]c2ccc(Br)cc12 + hydrogen atom ([H])	4.949
C-H	Fc1cccc2c[c]c(Br)cc12 + hydrogen atom ([H])	4.954
C-H	Fc1cccc2ccc(Br)[c]c12 + hydrogen atom ([H])	5.006
C-H	Fc1[c]ccc2ccc(Br)cc12 + hydrogen atom ([H])	5.012
C-F	fluorine atom ([F]) + Brc1ccc2ccc[c]c2c1	5.487

NCc1nc(C2CC2)cs1

bond	radicals formed	bond dissociation enthalpy (eV)
C-N	amino radical ([NH2]) + [CH2]c1nc(C2CC2)cs1	3.115
C-H	N[CH]c1nc(C2CC2)cs1 + hydrogen atom ([H])	3.394
C-C	[CH2]N + [c]1nc(C2CC2)cs1	4.166
C-H	NCc1nc([C]2CC2)cs1 + hydrogen atom ([H])	4.336
N-H	[NH]Cc1nc(C2CC2)cs1 + hydrogen atom ([H])	4.356
C-H	NCc1nc(C2[CH]C2)cs1 + hydrogen atom ([H])	4.710
C-C	NCc1n[c]cs1 + [CH]1CC1	5.053
C-H	NCc1nc(C2CC2)[c]s1 + hydrogen atom ([H])	5.127

OCCc1ncc[nH]1

bond	radicals formed	bond dissociation enthalpy (eV)
C-C	[CH2]O + [CH2]c1ncc[nH]1	3.394
C-H	OC[CH]c1ncc[nH]1 + hydrogen atom ([H])	3.926
C-H	O[CH]Cc1ncc[nH]1 + hydrogen atom ([H])	4.090
N-H	OCCC1=NC=C[N]1 + hydrogen atom ([H])	4.091
C-O	hydroxyl radical ([OH]) + [CH2]Cc1ncc[nH]1	4.239
O-H	[O]CCc1ncc[nH]1 + hydrogen atom ([H])	4.629
C-C	[CH2]CO + [c]1ncc[nH]1	4.905
C-H	OCCc1n[c]c[nH]1 + hydrogen atom ([H])	5.123
C-H	OCCc1nc[c][nH]1 + hydrogen atom ([H])	5.235

C#Cc1oc(C(=O)O)cc1S(C)(=O)=O

bond	radicals formed	bond dissociation enthalpy (eV)
C-S	C#Cc1oc(C(=O)O)cc1[S](=O)=O + methyl radical ([CH3])	3.187
C-S	C#Cc1[c]cc(C(=O)O)o1 + C[S](=O)=O	3.767
C-H	C#Cc1oc(C(=O)O)cc1S([CH2])(=O)=O + hydrogen atom ([H])	4.530
C-O	C#Cc1oc([C]=O)cc1S(C)(=O)=O + hydroxyl radical ([OH])	4.735
O-H	C#Cc1oc(C([O])=O)cc1S(C)(=O)=O + hydrogen atom ([H])	4.835
C-C	C#Cc1o[c]cc1S(C)(=O)=O + O=[C]O	4.849
C-H	C#Cc1oc(C(=O)O)[c]c1S(C)(=O)=O + hydrogen atom ([H])	5.336
C-H	[C]#Cc1oc(C(=O)O)cc1S(C)(=O)=O + hydrogen atom ([H])	5.620
C-C	[C]#C + CS(=O)(=O)c1[c]oc(C(=O)O)c1	6.374

C=CC1CC(=O)OC1=O

bond	radicals formed	bond dissociation enthalpy (eV)
C-H	C=C[C]1CC(=O)OC1=O + hydrogen atom ([H])	3.405
C-C	vinyl radical ([CH]=C) + O=C1[CH]CC(=O)O1	4.069
C-H	C=CC1[CH]C(=O)OC1=O + hydrogen atom ([H])	4.132
C-H	C=[C]C1CC(=O)OC1=O + hydrogen atom ([H])	4.735
C-H	[CH]=CC1CC(=O)OC1=O + hydrogen atom ([H])	4.809

N#CCCC(=O)OO[N+](=O)[O-]

bond	radicals formed	bond dissociation enthalpy (eV)
N-O	N#CCCC(=O)O[O] + O=[N+][O-]	1.266
O-O	N#CCCC([O])=O + [O][N+](=O)[O-]	1.341
C-C	[CH2]C#N + [CH2]C(=O)OO[N+](=O)[O-]	3.391
C-H	N#C[CH]CC(=O)OO[N+](=O)[O-] + hydrogen atom ([H])	4.074
C-H	N#CC[CH]C(=O)OO[N+](=O)[O-] + hydrogen atom ([H])	4.177
C-C	[C]#N + [CH2]CC(=O)OO[N+](=O)[O-]	5.170